## Calculated geometry of FC(F)(F)[C@@H]1CC[C@@H]2CCCCCC[C@@H]21, C12H19F3 (isolated molecules, Å, at the energy minimum)

Rotational constants (GHz): 1.045, 0.390, 0.335

34
C12H19F3
F 3.4074 1.2937 -0.1957
C 2.6997 1.3123 -1.3328
F 3.1655 2.3476 -2.0512
F 3.0167 0.1964 -2.0076
C 1.2142 1.4349 -1.1280
C 0.8126 2.6140 -0.2202
C -0.5384 2.1861 0.3922
C -0.8982 0.8712 -0.3080
C -2.0036 0.0737 0.3676
C -2.2911 -1.2843 -0.2913
C -1.6990 -2.5030 0.4137
C -0.1762 -2.5983 0.4978
C 0.4854 -1.5406 1.3939
C 1.1764 -0.3811 0.6665
C 0.4702 0.2108 -0.5554
H 0.8219 1.6088 -2.1319
H 1.5620 2.7734 0.5529
H 0.7372 3.5364 -0.7916
H -1.3133 2.9400 0.2603
H -0.4362 2.0148 1.4652
H -1.2747 1.1275 -1.3066
H -2.9046 0.6900 0.3226
H -1.7909 -0.0566 1.4294
H -3.3713 -1.4331 -0.3373
H -1.9489 -1.2616 -1.3304
H -2.0991 -2.5419 1.4319
H -2.0700 -3.3971 -0.0929
H 0.2546 -2.5687 -0.5065
H 0.0615 -3.5879 0.8910
H 1.2517 -2.0214 2.0039
H -0.2513 -1.1628 2.1027
H 1.3909 0.4085 1.3908
H 2.1486 -0.7422 0.3282
H 0.3904 -0.5595 -1.3233